# Computed bond dissociation enthalpy by substituent (gas phase, 298.15 K, machine-learned potential, ±0.02 eV)

{"substituent": "fluoro", "molecule": "CN(CF)C(=O)CC(C)(C)C", "product": "C[N]CF + CC(C)(C)C[C]=O", "bond_dissociation_enthalpy_ev": 3.929}
{"substituent": "ethynyl", "molecule": "C#CCN(C)C(=O)CC(C)(C)C", "product": "C#CC[N]C + CC(C)(C)C[C]=O", "bond_dissociation_enthalpy_ev": 3.895}
{"substituent": "hydroxy", "molecule": "CN(CO)C(=O)CC(C)(C)C", "product": "C[N]CO + CC(C)(C)C[C]=O", "bond_dissociation_enthalpy_ev": 3.940}
{"substituent": "benzyl", "molecule": "CN(CCc1ccccc1)C(=O)CC(C)(C)C", "product": "C[N]CCc1ccccc1 + CC(C)(C)C[C]=O", "bond_dissociation_enthalpy_ev": 3.948}
{"substituent": "H", "molecule": "CN(C)C(=O)CC(C)(C)C", "product": "C[N]C + CC(C)(C)C[C]=O", "bond_dissociation_enthalpy_ev": 3.845}
{"substituent": "vinyl", "molecule": "C=CCN(C)C(=O)CC(C)(C)C", "product": "C=CC[N]C + CC(C)(C)C[C]=O", "bond_dissociation_enthalpy_ev": 3.883}
{"substituent": "tert-butyl", "molecule": "CN(CC(C)(C)C)C(=O)CC(C)(C)C", "product": "C[N]CC(C)(C)C + CC(C)(C)C[C]=O", "bond_dissociation_enthalpy_ev": 3.810}
{"substituent": "cyano", "molecule": "CN(CC#N)C(=O)CC(C)(C)C", "product": "C[N]CC#N + CC(C)(C)C[C]=O", "bond_dissociation_enthalpy_ev": 3.893}
{"substituent": "chloro", "molecule": "CN(CCl)C(=O)CC(C)(C)C", "product": "C[N]CCl + CC(C)(C)C[C]=O", "bond_dissociation_enthalpy_ev": 3.944}
{"substituent": "cyclopropyl", "molecule": "CN(CC1CC1)C(=O)CC(C)(C)C", "product": "C[N]CC1CC1 + CC(C)(C)C[C]=O", "bond_dissociation_enthalpy_ev": 3.870}
{"substituent": "dimethylamino", "molecule": "CN(C)CN(C)C(=O)CC(C)(C)C", "product": "C[N]CN(C)C + CC(C)(C)C[C]=O", "bond_dissociation_enthalpy_ev": 3.881}
{"substituent": "aminomethyl", "molecule": "CN(CCN)C(=O)CC(C)(C)C", "product": "C[N]CCN + CC(C)(C)C[C]=O", "bond_dissociation_enthalpy_ev": 3.852}
{"substituent": "methylsulfonyl", "molecule": "CN(CS(C)(=O)=O)C(=O)CC(C)(C)C", "product": "C[N]CS(C)(=O)=O + CC(C)(C)C[C]=O", "bond_dissociation_enthalpy_ev": 3.945}
{"substituent": "isopropyl", "molecule": "CC(C)CN(C)C(=O)CC(C)(C)C", "product": "C[N]CC(C)C + CC(C)(C)C[C]=O", "bond_dissociation_enthalpy_ev": 3.860}
{"substituent": "phenyl", "molecule": "CN(Cc1ccccc1)C(=O)CC(C)(C)C", "product": "C[N]Cc1ccccc1 + CC(C)(C)C[C]=O", "bond_dissociation_enthalpy_ev": 3.927}
{"substituent": "acetyl", "molecule": "CC(=O)CN(C)C(=O)CC(C)(C)C", "product": "C[N]CC(C)=O + CC(C)(C)C[C]=O", "bond_dissociation_enthalpy_ev": 3.936}
{"substituent": "amino", "molecule": "CN(CN)C(=O)CC(C)(C)C", "product": "C[N]CN + CC(C)(C)C[C]=O", "bond_dissociation_enthalpy_ev": 3.857}
{"substituent": "ethyl", "molecule": "CCCN(C)C(=O)CC(C)(C)C", "product": "CCC[N]C + CC(C)(C)C[C]=O", "bond_dissociation_enthalpy_ev": 3.859}
{"substituent": "methoxy", "molecule": "COCN(C)C(=O)CC(C)(C)C", "product": "C[N]COC + CC(C)(C)C[C]=O", "bond_dissociation_enthalpy_ev": 3.923}
{"substituent": "acetoxy", "molecule": "CC(=O)OCN(C)C(=O)CC(C)(C)C", "product": "C[N]COC(C)=O + CC(C)(C)C[C]=O", "bond_dissociation_enthalpy_ev": 3.929}
{"substituent": "bromo", "molecule": "CN(CBr)C(=O)CC(C)(C)C", "product": "C[N]CBr + CC(C)(C)C[C]=O", "bond_dissociation_enthalpy_ev": 3.962}
{"substituent": "methylthio", "molecule": "CSCN(C)C(=O)CC(C)(C)C", "product": "C[N]CSC + CC(C)(C)C[C]=O", "bond_dissociation_enthalpy_ev": 3.906}
{"substituent": "methoxycarbonyl", "molecule": "COC(=O)CN(C)C(=O)CC(C)(C)C", "product": "C[N]CC(=O)OC + CC(C)(C)C[C]=O", "bond_dissociation_enthalpy_ev": 4.006}
{"substituent": "carbamoyl", "molecule": "CN(CC(N)=O)C(=O)CC(C)(C)C", "product": "C[N]CC(N)=O + CC(C)(C)C[C]=O", "bond_dissociation_enthalpy_ev": 3.867}
{"substituent": "hydroxymethyl", "molecule": "CN(CCO)C(=O)CC(C)(C)C", "product": "C[N]CCO + CC(C)(C)C[C]=O", "bond_dissociation_enthalpy_ev": 3.878}
{"substituent": "acetamido", "molecule": "CC(=O)NCN(C)C(=O)CC(C)(C)C", "product": "C[N]CNC(C)=O + CC(C)(C)C[C]=O", "bond_dissociation_enthalpy_ev": 3.996}
{"substituent": "carboxy", "molecule": "CN(CC(=O)O)C(=O)CC(C)(C)C", "product": "C[N]CC(=O)O + CC(C)(C)C[C]=O", "bond_dissociation_enthalpy_ev": 3.888}
{"substituent": "trifluoromethyl", "molecule": "CN(CC(F)(F)F)C(=O)CC(C)(C)C", "product": "C[N]CC(F)(F)F + CC(C)(C)C[C]=O", "bond_dissociation_enthalpy_ev": 3.872}
{"substituent": "oxiranyl", "molecule": "CN(CC1CO1)C(=O)CC(C)(C)C", "product": "C[N]CC1CO1 + CC(C)(C)C[C]=O", "bond_dissociation_enthalpy_ev": 3.917}
{"substituent": "mercapto", "molecule": "CN(CS)C(=O)CC(C)(C)C", "product": "C[N]CS + CC(C)(C)C[C]=O", "bond_dissociation_enthalpy_ev": 3.927}
{"substituent": "methyl", "molecule": "CCN(C)C(=O)CC(C)(C)C", "product": "CC[N]C + CC(C)(C)C[C]=O", "bond_dissociation_enthalpy_ev": 3.842}
{"substituent": "2-hydroxyethyl", "molecule": "CN(CCCO)C(=O)CC(C)(C)C", "product": "C[N]CCCO + CC(C)(C)C[C]=O", "bond_dissociation_enthalpy_ev": 3.787}
{"substituent": "formyl", "molecule": "CN(CC=O)C(=O)CC(C)(C)C", "product": "C[N]CC=O + CC(C)(C)C[C]=O", "bond_dissociation_enthalpy_ev": 3.914}
{"substituent": "nitro", "molecule": "CN(C[N+](=O)[O-])C(=O)CC(C)(C)C", "product": "C[N]C[N+](=O)[O-] + CC(C)(C)C[C]=O", "bond_dissociation_enthalpy_ev": 4.053}